# Calculated conformers (isolated molecules, atoms numbered as in the SMILES, hydrogens last, ±0.4 kJ/mol)

## CC(=O)[C@]1(OCS(=O)(=O)c2ccc3nc[nH]c3c2)Nc2nn[nH]c21

conformer	shape	energy above the lowest (kJ/mol)
1	C1-C2-C4-O5 -48°; C2-C4-O5-C6 -176°; C4-O5-C6-S7 -123°; O5-C6-S7-O8 179°; C6-S7-C10-C11 -91°	0.0
2	C1-C2-C4-O5 -48°; C2-C4-O5-C6 171°; C4-O5-C6-S7 -102°; O5-C6-S7-O8 -81°; C6-S7-C10-C11 -73°	4.2
3	C1-C2-C4-O5 58°; C2-C4-O5-C6 148°; C4-O5-C6-S7 86°; O5-C6-S7-O8 -1°; C6-S7-C10-C11 -79°; hydrogen bond N19-H···O8 2.08 Å	10.5
4	C1-C2-C4-O5 -167°; C2-C4-O5-C6 57°; C4-O5-C6-S7 87°; O5-C6-S7-O8 -62°; C6-S7-C10-C11 93°	18.3
5	C1-C2-C4-O5 -163°; C2-C4-O5-C6 53°; C4-O5-C6-S7 56°; O5-C6-S7-O8 -71°; C6-S7-C10-C11 81°	27.1

## CC(=O)[C@]1(OCn2cnnn2)CN[C@H]2CS[C@@H](C)S[C@@H]21

conformer	shape	energy above the lowest (kJ/mol)
1	C1-C2-C4-O5 167°; C2-C4-O5-C6 68°; C4-O5-C6-N7 127°; O5-C6-N7-C8 96°; N13 on C14 equatorial; C18 on C17 axial; C4 on C20 equatorial	0.0
2	C1-C2-C4-O5 172°; C2-C4-O5-C6 69°; C4-O5-C6-N7 102°; O5-C6-N7-C8 29°; N13 on C14 equatorial; C18 on C17 axial; C4 on C20 equatorial	10.2
3	C1-C2-C4-O5 177°; C2-C4-O5-C6 69°; C4-O5-C6-N7 -148°; O5-C6-N7-C8 73°; N13 on C14 equatorial; C18 on C17 axial; C4 on C20 equatorial	12.2
4	C1-C2-C4-O5 161°; C2-C4-O5-C6 69°; C4-O5-C6-N7 130°; O5-C6-N7-C8 100°	16.5
5	C1-C2-C4-O5 175°; C2-C4-O5-C6 175°; C4-O5-C6-N7 -92°; O5-C6-N7-C8 -42°; N13 on C14 equatorial; C18 on C17 axial; C4 on C20 equatorial	24.7

## CC(=O)[C@]1(OCn2cnnn2)CN[C@@H]2CS[C@H](C)S[C@H]21

conformer	shape	energy above the lowest (kJ/mol)
1	C1-C2-C4-O5 3°; C2-C4-O5-C6 -176°; C4-O5-C6-N7 -166°; O5-C6-N7-C8 78°; N13 on C14 equatorial; C18 on C17 axial; C4 on C20 equatorial	0.0
2	C1-C2-C4-O5 -29°; C2-C4-O5-C6 -169°; C4-O5-C6-N7 -163°; O5-C6-N7-C8 73°	13.9
3	C1-C2-C4-O5 -20°; C2-C4-O5-C6 -171°; C4-O5-C6-N7 -104°; O5-C6-N7-C8 -56°	16.5
4	C1-C2-C4-O5 27°; C2-C4-O5-C6 67°; C4-O5-C6-N7 -143°; O5-C6-N7-C8 -73°	16.9
5	C1-C2-C4-O5 -85°; C2-C4-O5-C6 -68°; C4-O5-C6-N7 -89°; O5-C6-N7-C8 126°	21.5